Calculated positions (Å), a relaxed molecule. Atoms in no particular order

20
C5H11BO3
H -0.116 1.289 2.325
H -2.017 -0.559 -1.871
H -1.146 -1.524 0.786
H -1.027 -3.726 -2.290
B -0.996 -2.069 -1.300
H 1.715 0.358 0.071
O -1.264 0.782 -0.730
O -1.867 -1.475 -2.149
H 0.524 -1.738 0.308
C 0.826 0.897 0.416
H 1.772 2.828 0.386
O -0.601 -3.355 -1.514
H 0.933 2.422 -1.117
H 0.749 -0.253 2.277
C -0.428 -1.324 -0.019
C -0.367 0.173 -0.170
H 1.646 1.262 2.380
H 0.007 2.887 0.300
C 0.772 0.783 1.943
C 0.890 2.346 -0.033

Bonds of each atom but hydrogen, with their lengths:
B5: O8 1.354, O12 1.362, C15 1.587
O7: C16 1.220
O8: H2 0.969, B5 1.354
C10: H6 1.095, C16 1.514, C19 1.532, C20 1.518
O12: H4 0.960, B5 1.362
C15: H3 1.097, B5 1.587, H9 1.088, C16 1.506
C16: O7 1.220, C10 1.514, C15 1.506
C19: H1 1.091, C10 1.532, H14 1.089, H17 1.088
C20: C10 1.518, H11 1.089, H13 1.088, H18 1.088

Double bond: O7=C16

SMILES: CC(C)C(=O)CB(O)O

Atoms in the order of the SMILES: C20, C10, C19, C16, O7, C15, B5, O12, O8